# Bond strengths of C1=C(C2CO2)C(C2CCC2)CC1 (calculated, isolated molecules, 298.15 K, machine-learned potential, ±0.5 kcal/mol)

{"bond": "C-C", "radicals_formed": "[CH]1CCC=C1C1CO1 + [CH]1CCC1", "bond_dissociation_enthalpy_kcal_per_mol": 75.9}
{"bond": "C-H", "radicals_formed": "[CH]1C=C(C2CO2)C(C2CCC2)C1 + [H]", "bond_dissociation_enthalpy_kcal_per_mol": 83.8}
{"bond": "C-H", "radicals_formed": "C1=C(C2CO2)[C](C2CCC2)CC1 + [H]", "bond_dissociation_enthalpy_kcal_per_mol": 83.8}
{"bond": "C-H", "radicals_formed": "C1=C([C]2CO2)C(C2CCC2)CC1 + [H]", "bond_dissociation_enthalpy_kcal_per_mol": 93.8}
{"bond": "C-H", "radicals_formed": "[CH]1CC=C(C2CO2)C1C1CCC1 + [H]", "bond_dissociation_enthalpy_kcal_per_mol": 97.1}
{"bond": "C-H", "radicals_formed": "C1=C(C2CO2)C([C]2CCC2)CC1 + [H]", "bond_dissociation_enthalpy_kcal_per_mol": 98.1}
{"bond": "C-H", "radicals_formed": "[CH]1CC(C2CCC=C2C2CO2)C1 + [H]", "bond_dissociation_enthalpy_kcal_per_mol": 100.0}
{"bond": "C-H", "radicals_formed": "[CH]1CCC1C1CCC=C1C1CO1 + [H]", "bond_dissociation_enthalpy_kcal_per_mol": 100.3}
{"bond": "C-H", "radicals_formed": "[CH]1OC1C1=CCCC1C1CCC1 + [H]", "bond_dissociation_enthalpy_kcal_per_mol": 103.7}
{"bond": "C-C", "radicals_formed": "[C]1=CCCC1C1CCC1 + [CH]1CO1", "bond_dissociation_enthalpy_kcal_per_mol": 111.6}
{"bond": "C-H", "radicals_formed": "[C]1=C(C2CO2)C(C2CCC2)CC1 + [H]", "bond_dissociation_enthalpy_kcal_per_mol": 114.2}